Conformers (calculated, isolated molecules, atoms numbered as in the SMILES, hydrogens last, machine-learned potential, ±0.4 kJ/mol):

CS(=O)(=O)[C@H]1NC[C@@H]2NCCC[C@@]2(S(=O)(=O)CBr)S1

conformer	shape	relative energy (kJ/mol)
1	C1-S2-C5-N6 72°; C12-C13-S14-O15 -61°; C13-S14-C17-Br18 173°; S2 on C5 equatorial; N9 on C8 equatorial; C12 on C13 equatorial; S14 on C13 axial; C7 on C8 equatorial; S14 on C13 axial; S19 on C13 equatorial; hydrogen bond N9-H···O15 2.26 Å	0.00
2	C1-S2-C5-N6 -61°; C12-C13-S14-O15 167°; C13-S14-C17-Br18 -87°; S2 on C5 equatorial; N9 on C8 equatorial; C12 on C13 equatorial; S14 on C13 axial; C7 on C8 equatorial; S14 on C13 axial; S19 on C13 equatorial; hydrogen bond N9-H···O16 2.26 Å	4.70
3	C1-S2-C5-N6 -169°; C12-C13-S14-O15 166°; C13-S14-C17-Br18 -87°; S2 on C5 equatorial; N9 on C8 equatorial; C12 on C13 equatorial; S14 on C13 axial; C7 on C8 equatorial; S14 on C13 axial; S19 on C13 equatorial; hydrogen bond N9-H···O16 2.25 Å	10.68
4	C1-S2-C5-N6 74°; C12-C13-S14-O15 164°; C13-S14-C17-Br18 177°; S2 on C5 equatorial; N9 on C8 equatorial; C12 on C13 equatorial; S14 on C13 axial; C7 on C8 equatorial; S14 on C13 axial; S19 on C13 equatorial	12.90
5	C1-S2-C5-N6 69°; C12-C13-S14-O15 -41°; C13-S14-C17-Br18 -169°; S2 on C5 equatorial; N9 on C8 equatorial; C12 on C13 equatorial; S14 on C13 axial; C7 on C8 equatorial; S14 on C13 axial; S19 on C13 equatorial	12.95

CS(=O)(=O)[C@H]1NCC[C@H]1S[C@H]1CCCN1

conformer	shape	relative energy (kJ/mol)
1	C1-S2-C5-N6 -46°; C8-C9-S10-C11 -123°; C9-S10-C11-C12 169°; hydrogen bond N15-H···O4 2.12 Å	0.00
2	C1-S2-C5-N6 -81°; C8-C9-S10-C11 -160°; C9-S10-C11-C12 -178°; hydrogen bond N15-H···O4 2.13 Å	1.64
3	C1-S2-C5-N6 45°; C8-C9-S10-C11 -146°; C9-S10-C11-C12 -169°	9.01
4	C1-S2-C5-N6 164°; C8-C9-S10-C11 -69°; C9-S10-C11-C12 177°	10.59
5	C1-S2-C5-N6 50°; C8-C9-S10-C11 -176°; C9-S10-C11-C12 79°	12.23

CS(=O)(=O)[C@H]1NCC[C@H]1S[C@@H]1CCCN1

conformer	shape	relative energy (kJ/mol)
1	C1-S2-C5-N6 162°; C8-C9-S10-C11 -158°; C9-S10-C11-C12 169°	0.00
2	C1-S2-C5-N6 50°; C8-C9-S10-C11 -179°; C9-S10-C11-C12 178°	4.67
3	C1-S2-C5-N6 48°; C8-C9-S10-C11 -163°; C9-S10-C11-C12 70°; hydrogen bond N15-H···O4 2.25 Å	5.01
4	C1-S2-C5-N6 -51°; C8-C9-S10-C11 34°; C9-S10-C11-C12 -168°; hydrogen bond N15-H···N6 2.17 Å	7.66
5	C1-S2-C5-N6 50°; C8-C9-S10-C11 -177°; C9-S10-C11-C12 162°	8.31

CS(=O)(=O)[C@H]1NCC[C@]2(S(=O)(=O)c3ccon3)[C@H]1CCC[C@H]2S

conformer	shape	relative energy (kJ/mol)
1	C1-S2-C5-N6 76°; C8-C9-S10-O11 -44°; C9-S10-C13-C14 -119°; C21-C22-S23-H43 50°; S2 on C5 equatorial; S10 on C9 axial; C22 on C9 equatorial; C19 on C18 axial; C8 on C9 axial; S10 on C9 equatorial; C5 on C18 equatorial; S23 on C22 axial	0.00
2	C1-S2-C5-N6 63°; C8-C9-S10-O11 81°; C9-S10-C13-C14 -128°; C21-C22-S23-H43 52°; hydrogen bond N6-H···O12 2.06 Å	10.59
3	C1-S2-C5-N6 73°; C8-C9-S10-O11 -174°; C9-S10-C13-C14 -98°; C21-C22-S23-H43 -161°; S2 on C5 equatorial; S10 on C9 axial; C22 on C9 equatorial; C19 on C18 axial; C8 on C9 axial; S10 on C9 equatorial; C5 on C18 equatorial; S23 on C22 axial	11.98
4	C1-S2-C5-N6 160°; C8-C9-S10-O11 -50°; C9-S10-C13-C14 -129°; C21-C22-S23-H43 50°; S2 on C5 equatorial; S10 on C9 axial; C22 on C9 equatorial; C19 on C18 axial; C8 on C9 axial; S10 on C9 equatorial; C5 on C18 equatorial; S23 on C22 axial; hydrogen bond N6-H···O4 2.27 Å	12.06
5	C1-S2-C5-N6 61°; C8-C9-S10-O11 -28°; C9-S10-C13-C14 135°; C21-C22-S23-H43 81°; hydrogen bond N6-H···O11 2.10 Å	13.92